Conformers of C#C[C@H](CCl)CC=O (computed, isolated molecules, atoms numbered as in the SMILES, hydrogens last, ±0.4 kJ/mol):

conformer: shape | relative energy (kJ/mol)
- 1: C2-C3-C4-Cl5 -66°; C2-C3-C6-C7 -168°; C3-C6-C7-O8 5° | 0.0
- 2: C2-C3-C4-Cl5 174°; C2-C3-C6-C7 -72°; C3-C6-C7-O8 -10° | 2.0
- 3: C2-C3-C4-Cl5 64°; C2-C3-C6-C7 -165°; C3-C6-C7-O8 2° | 5.0
- 4: C2-C3-C4-Cl5 -66°; C2-C3-C6-C7 -73°; C3-C6-C7-O8 -11° | 6.0
- 5: C2-C3-C4-Cl5 171°; C2-C3-C6-C7 57°; C3-C6-C7-O8 111° | 8.1